Bond dissociation enthalpy by substituent (computed, isolated molecules, 298.15 K, ±0.02 eV):

{"substituent": "aminomethyl", "molecule": "NCC1CCN(CN)CC1", "product": "NCC1C[CH]N(CN)CC1 + [H]", "bond_dissociation_enthalpy_ev": 3.950}
{"substituent": "cyclopropyl", "molecule": "NCN1CCC(C2CC2)CC1", "product": "NCN1[CH]CC(C2CC2)CC1 + [H]", "bond_dissociation_enthalpy_ev": 3.958}
{"substituent": "amino", "molecule": "NCN1CCC(N)CC1", "product": "NCN1[CH]CC(N)CC1 + [H]", "bond_dissociation_enthalpy_ev": 3.963}
{"substituent": "methylsulfonyl", "molecule": "CS(=O)(=O)C1CCN(CN)CC1", "product": "CS(=O)(=O)C1C[CH]N(CN)CC1 + [H]", "bond_dissociation_enthalpy_ev": 3.965}
{"substituent": "hydroxy", "molecule": "NCN1CCC(O)CC1", "product": "NCN1[CH]CC(O)CC1 + [H]", "bond_dissociation_enthalpy_ev": 3.966}
{"substituent": "isopropyl", "molecule": "CC(C)C1CCN(CN)CC1", "product": "CC(C)C1C[CH]N(CN)CC1 + [H]", "bond_dissociation_enthalpy_ev": 3.966}
{"substituent": "chloro", "molecule": "NCN1CCC(Cl)CC1", "product": "NCN1[CH]CC(Cl)CC1 + [H]", "bond_dissociation_enthalpy_ev": 3.968}
{"substituent": "methyl", "molecule": "CC1CCN(CN)CC1", "product": "CC1C[CH]N(CN)CC1 + [H]", "bond_dissociation_enthalpy_ev": 3.968}
{"substituent": "mercapto", "molecule": "NCN1CCC(S)CC1", "product": "NCN1[CH]CC(S)CC1 + [H]", "bond_dissociation_enthalpy_ev": 3.969}
{"substituent": "tert-butyl", "molecule": "CC(C)(C)C1CCN(CN)CC1", "product": "CC(C)(C)C1C[CH]N(CN)CC1 + [H]", "bond_dissociation_enthalpy_ev": 3.970}
{"substituent": "cyano", "molecule": "N#CC1CCN(CN)CC1", "product": "N#CC1C[CH]N(CN)CC1 + [H]", "bond_dissociation_enthalpy_ev": 3.970}
{"substituent": "methoxycarbonyl", "molecule": "COC(=O)C1CCN(CN)CC1", "product": "COC(=O)C1C[CH]N(CN)CC1 + [H]", "bond_dissociation_enthalpy_ev": 3.975}
{"substituent": "methoxy", "molecule": "COC1CCN(CN)CC1", "product": "COC1C[CH]N(CN)CC1 + [H]", "bond_dissociation_enthalpy_ev": 3.981}
{"substituent": "acetyl", "molecule": "CC(=O)C1CCN(CN)CC1", "product": "CC(=O)C1C[CH]N(CN)CC1 + [H]", "bond_dissociation_enthalpy_ev": 3.984}
{"substituent": "methylthio", "molecule": "CSC1CCN(CN)CC1", "product": "CSC1C[CH]N(CN)CC1 + [H]", "bond_dissociation_enthalpy_ev": 3.985}
{"substituent": "carboxy", "molecule": "NCN1CCC(C(=O)O)CC1", "product": "NCN1[CH]CC(C(=O)O)CC1 + [H]", "bond_dissociation_enthalpy_ev": 3.988}
{"substituent": "nitro", "molecule": "NCN1CCC([N+](=O)[O-])CC1", "product": "NCN1[CH]CC([N+](=O)[O-])CC1 + [H]", "bond_dissociation_enthalpy_ev": 3.990}
{"substituent": "vinyl", "molecule": "C=CC1CCN(CN)CC1", "product": "C=CC1C[CH]N(CN)CC1 + [H]", "bond_dissociation_enthalpy_ev": 3.993}
{"substituent": "ethyl", "molecule": "CCC1CCN(CN)CC1", "product": "CCC1C[CH]N(CN)CC1 + [H]", "bond_dissociation_enthalpy_ev": 3.995}
{"substituent": "dimethylamino", "molecule": "CN(C)C1CCN(CN)CC1", "product": "CN(C)C1C[CH]N(CN)CC1 + [H]", "bond_dissociation_enthalpy_ev": 3.995}
{"substituent": "phenyl", "molecule": "NCN1CCC(c2ccccc2)CC1", "product": "NCN1[CH]CC(c2ccccc2)CC1 + [H]", "bond_dissociation_enthalpy_ev": 3.995}
{"substituent": "hydroxymethyl", "molecule": "NCN1CCC(CO)CC1", "product": "NCN1[CH]CC(CO)CC1 + [H]", "bond_dissociation_enthalpy_ev": 3.995}
{"substituent": "benzyl", "molecule": "NCN1CCC(Cc2ccccc2)CC1", "product": "NCN1[CH]CC(Cc2ccccc2)CC1 + [H]", "bond_dissociation_enthalpy_ev": 3.997}
{"substituent": "formyl", "molecule": "NCN1CCC(C=O)CC1", "product": "NCN1[CH]CC(C=O)CC1 + [H]", "bond_dissociation_enthalpy_ev": 4.004}
{"substituent": "trifluoromethyl", "molecule": "NCN1CCC(C(F)(F)F)CC1", "product": "NCN1[CH]CC(C(F)(F)F)CC1 + [H]", "bond_dissociation_enthalpy_ev": 4.005}
{"substituent": "bromo", "molecule": "NCN1CCC(Br)CC1", "product": "NCN1[CH]CC(Br)CC1 + [H]", "bond_dissociation_enthalpy_ev": 4.009}
{"substituent": "ethynyl", "molecule": "C#CC1CCN(CN)CC1", "product": "C#CC1C[CH]N(CN)CC1 + [H]", "bond_dissociation_enthalpy_ev": 4.014}
{"substituent": "fluoro", "molecule": "NCN1CCC(F)CC1", "product": "NCN1[CH]CC(F)CC1 + [H]", "bond_dissociation_enthalpy_ev": 4.035}
{"substituent": "acetamido", "molecule": "CC(=O)NC1CCN(CN)CC1", "product": "CC(=O)NC1C[CH]N(CN)CC1 + [H]", "bond_dissociation_enthalpy_ev": 4.107}

{"substituent": "methoxycarbonyl", "molecule": "COC(=O)C(N)c1ccccc1", "product": "COC(=O)[CH]N + [c]1ccccc1", "bond_dissociation_enthalpy_ev": 3.583}
{"substituent": "amino", "molecule": "NC(N)c1ccccc1", "product": "N[CH]N + [c]1ccccc1", "bond_dissociation_enthalpy_ev": 4.142}
{"substituent": "methyl", "molecule": "CC(N)c1ccccc1", "product": "C[CH]N + [c]1ccccc1", "bond_dissociation_enthalpy_ev": 4.146}
{"substituent": "ethyl", "molecule": "CCC(N)c1ccccc1", "product": "CC[CH]N + [c]1ccccc1", "bond_dissociation_enthalpy_ev": 4.184}
{"substituent": "hydroxy", "molecule": "NC(O)c1ccccc1", "product": "N[CH]O + [c]1ccccc1", "bond_dissociation_enthalpy_ev": 4.281}
{"substituent": "phenoxy", "molecule": "NC(Oc1ccccc1)c1ccccc1", "product": "N[CH]Oc1ccccc1 + [c]1ccccc1", "bond_dissociation_enthalpy_ev": 4.348}

{"substituent": "hydroxymethyl", "molecule": "CC(=O)C(C)CCCO", "product": "C[C](CCCO)C(C)=O + [H]", "bond_dissociation_enthalpy_ev": 3.765}
{"substituent": "hydroxy", "molecule": "CC(=O)C(C)CCO", "product": "C[C](CCO)C(C)=O + [H]", "bond_dissociation_enthalpy_ev": 3.823}
{"substituent": "benzyl", "molecule": "CC(=O)C(C)CCCc1ccccc1", "product": "C[C](CCCc1ccccc1)C(C)=O + [H]", "bond_dissociation_enthalpy_ev": 3.825}
{"substituent": "phenyl", "molecule": "CC(=O)C(C)CCc1ccccc1", "product": "C[C](CCc1ccccc1)C(C)=O + [H]", "bond_dissociation_enthalpy_ev": 3.827}
{"substituent": "carboxy", "molecule": "CC(=O)C(C)CCC(=O)O", "product": "C[C](CCC(=O)O)C(C)=O + [H]", "bond_dissociation_enthalpy_ev": 3.828}
{"substituent": "tert-butyl", "molecule": "CC(=O)C(C)CCC(C)(C)C", "product": "C[C](CCC(C)(C)C)C(C)=O + [H]", "bond_dissociation_enthalpy_ev": 3.829}
{"substituent": "carbamoyl", "molecule": "CC(=O)C(C)CCC(N)=O", "product": "C[C](CCC(N)=O)C(C)=O + [H]", "bond_dissociation_enthalpy_ev": 3.831}
{"substituent": "acetyl", "molecule": "CC(=O)CCC(C)C(C)=O", "product": "C[C](CCC(C)=O)C(C)=O + [H]", "bond_dissociation_enthalpy_ev": 3.832}
{"substituent": "methylsulfonyl", "molecule": "CC(=O)C(C)CCS(C)(=O)=O", "product": "C[C](CCS(C)(=O)=O)C(C)=O + [H]", "bond_dissociation_enthalpy_ev": 3.835}
{"substituent": "ethyl", "molecule": "CCCCC(C)C(C)=O", "product": "CCCC[C](C)C(C)=O + [H]", "bond_dissociation_enthalpy_ev": 3.836}
{"substituent": "cyclopropyl", "molecule": "CC(=O)C(C)CCC1CC1", "product": "C[C](CCC1CC1)C(C)=O + [H]", "bond_dissociation_enthalpy_ev": 3.838}
{"substituent": "methyl", "molecule": "CCCC(C)C(C)=O", "product": "CCC[C](C)C(C)=O + [H]", "bond_dissociation_enthalpy_ev": 3.839}
{"substituent": "isopropyl", "molecule": "CC(=O)C(C)CCC(C)C", "product": "C[C](CCC(C)C)C(C)=O + [H]", "bond_dissociation_enthalpy_ev": 3.839}
{"substituent": "acetamido", "molecule": "CC(=O)NCCC(C)C(C)=O", "product": "C[C](CCNC(C)=O)C(C)=O + [H]", "bond_dissociation_enthalpy_ev": 3.840}
{"substituent": "vinyl", "molecule": "C=CCCC(C)C(C)=O", "product": "C=CCC[C](C)C(C)=O + [H]", "bond_dissociation_enthalpy_ev": 3.842}
{"substituent": "fluoro", "molecule": "CC(=O)C(C)CCF", "product": "C[C](CCF)C(C)=O + [H]", "bond_dissociation_enthalpy_ev": 3.843}
{"substituent": "H", "molecule": "CCC(C)C(C)=O", "product": "CC[C](C)C(C)=O + [H]", "bond_dissociation_enthalpy_ev": 3.843}
{"substituent": "mercapto", "molecule": "CC(=O)C(C)CCS", "product": "C[C](CCS)C(C)=O + [H]", "bond_dissociation_enthalpy_ev": 3.846}
{"substituent": "ethynyl", "molecule": "C#CCCC(C)C(C)=O", "product": "C#CCC[C](C)C(C)=O + [H]", "bond_dissociation_enthalpy_ev": 3.851}
{"substituent": "trifluoromethyl", "molecule": "CC(=O)C(C)CCC(F)(F)F", "product": "C[C](CCC(F)(F)F)C(C)=O + [H]", "bond_dissociation_enthalpy_ev": 3.852}
{"substituent": "cyano", "molecule": "CC(=O)C(C)CCC#N", "product": "C[C](CCC#N)C(C)=O + [H]", "bond_dissociation_enthalpy_ev": 3.854}
{"substituent": "chloro", "molecule": "CC(=O)C(C)CCCl", "product": "C[C](CCCl)C(C)=O + [H]", "bond_dissociation_enthalpy_ev": 3.856}
{"substituent": "bromo", "molecule": "CC(=O)C(C)CCBr", "product": "C[C](CCBr)C(C)=O + [H]", "bond_dissociation_enthalpy_ev": 3.868}
{"substituent": "dimethylamino", "molecule": "CC(=O)C(C)CCN(C)C", "product": "C[C](CCN(C)C)C(C)=O + [H]", "bond_dissociation_enthalpy_ev": 3.868}
{"substituent": "acetoxy", "molecule": "CC(=O)OCCC(C)C(C)=O", "product": "C[C](CCOC(C)=O)C(C)=O + [H]", "bond_dissociation_enthalpy_ev": 3.870}
{"substituent": "amino", "molecule": "CC(=O)C(C)CCN", "product": "C[C](CCN)C(C)=O + [H]", "bond_dissociation_enthalpy_ev": 3.870}
{"substituent": "aminomethyl", "molecule": "CC(=O)C(C)CCCN", "product": "C[C](CCCN)C(C)=O + [H]", "bond_dissociation_enthalpy_ev": 3.876}
{"substituent": "formyl", "molecule": "CC(=O)C(C)CCC=O", "product": "C[C](CCC=O)C(C)=O + [H]", "bond_dissociation_enthalpy_ev": 3.886}
{"substituent": "methoxycarbonyl", "molecule": "COC(=O)CCC(C)C(C)=O", "product": "COC(=O)CC[C](C)C(C)=O + [H]", "bond_dissociation_enthalpy_ev": 3.889}
{"substituent": "methoxy", "molecule": "COCCC(C)C(C)=O", "product": "COCC[C](C)C(C)=O + [H]", "bond_dissociation_enthalpy_ev": 3.896}
{"substituent": "methylthio", "molecule": "CSCCC(C)C(C)=O", "product": "CSCC[C](C)C(C)=O + [H]", "bond_dissociation_enthalpy_ev": 3.906}
{"substituent": "nitro", "molecule": "CC(=O)C(C)CC[N+](=O)[O-]", "product": "C[C](CC[N+](=O)[O-])C(C)=O + [H]", "bond_dissociation_enthalpy_ev": 3.951}